## Vibrations, calculated (gas phase, harmonic)

### CCC(C)(C)[C@H]1NCCN[C@H](O)[C@@H]1S(C)(=O)=O, C11H24N2O3S

Frequencies (harmonic, cm-1): 29, 43, 50, 78, 132, 135, 161, 170, 196, 207, 234, 242, 252, 259, 268, 272, 301, 318, 340, 348, 355, 366, 378, 393, 406, 454, 478, 489, 503, 552, 579, 611, 644, 721, 732, 780, 786, 794, 853, 884, 895, 923, 945, 949, 972, 975, 981, 998, 1018, 1042, 1044, 1063, 1076, 1096, 1100, 1162, 1167, 1187, 1190, 1204, 1226, 1230, 1261, 1272, 1291, 1296, 1324, 1330, 1348, 1354, 1358, 1371, 1385, 1392, 1393, 1409, 1411, 1417, 1427, 1432, 1451, 1463, 1480, 1484, 1486, 1496, 1497, 1510, 1513, 1514, 1527, 1529, 1556, 3005, 3014, 3022, 3025, 3030, 3042, 3047, 3050, 3068, 3081, 3084, 3090, 3092, 3097, 3108, 3114, 3117, 3125, 3131, 3169, 3205, 3511, 3545, 3805
Zero-point energy: 950 kJ/mol
Entropy at 298.15 K (vibrations below 60 cm^-1 counted as 60): 572.7 J/(mol K)
Rotational constants (GHz): 0.592, 0.353, 0.291

### CC(C)c1ccccc1P(C)C, C11H17P

Frequencies (harmonic, cm-1): 49, 78, 93, 134, 156, 196, 225, 233, 242, 253, 264, 283, 285, 343, 362, 392, 480, 489, 559, 583, 672, 697, 727, 753, 771, 773, 831, 880, 889, 914, 919, 934, 966, 967, 974, 1000, 1051, 1083, 1089, 1141, 1143, 1180, 1189, 1239, 1293, 1303, 1314, 1329, 1350, 1390, 1401, 1421, 1467, 1470, 1474, 1480, 1484, 1493, 1497, 1504, 1509, 1520, 1613, 1638, 3027, 3029, 3030, 3034, 3047, 3104, 3110, 3112, 3114, 3115, 3119, 3129, 3134, 3171, 3183, 3198, 3208
Zero-point energy: 660 kJ/mol
Entropy at 298.15 K (vibrations below 60 cm^-1 counted as 60): 475.5 J/(mol K)
Rotational constants (GHz): 0.970, 0.739, 0.494

### O=[N+]([O-])[C@H]1C[C@H]2CC[C@H]2N[C@@H]1/C(=C\c1cc2[nH]cnc2nn1)NO, C14H17N7O3

Frequencies (harmonic, cm-1): 11, 20, 39, 46, 72, 74, 95, 104, 158, 163, 186, 219, 232, 247, 256, 271, 299, 326, 333, 354, 369, 400, 421, 440, 455, 480, 489, 540, 564, 593, 624, 646, 658, 673, 699, 706, 734, 757, 776, 791, 802, 807, 814, 834, 858, 870, 890, 894, 904, 929, 933, 934, 962, 971, 995, 1000, 1025, 1048, 1073, 1088, 1090, 1109, 1129, 1151, 1156, 1165, 1186, 1211, 1224, 1231, 1248, 1252, 1261, 1266, 1282, 1296, 1305, 1327, 1335, 1347, 1357, 1367, 1381, 1384, 1394, 1402, 1405, 1411, 1420, 1470, 1480, 1488, 1494, 1502, 1514, 1546, 1584, 1604, 1674, 1725, 3048, 3062, 3068, 3076, 3081, 3100, 3100, 3124, 3138, 3140, 3194, 3200, 3252, 3493, 3497, 3675, 3823
Zero-point energy: 856 kJ/mol
Entropy at 298.15 K (vibrations below 60 cm^-1 counted as 60): 613.4 J/(mol K)
Rotational constants (GHz): 0.351, 0.168, 0.145

### O=[N+]([O-])[C@H]1C[C@H]2CC[C@@H]2N[C@H]1/C(=C/c1cc2[nH]cnc2nn1)NO, C14H17N7O3

Frequencies (harmonic, cm-1): 18, 40, 48, 81, 84, 114, 118, 163, 169, 187, 212, 218, 232, 252, 271, 299, 307, 336, 339, 374, 392, 410, 440, 462, 465, 490, 509, 539, 576, 586, 614, 626, 644, 656, 693, 697, 748, 768, 773, 792, 801, 808, 815, 826, 830, 867, 882, 890, 897, 908, 930, 934, 946, 976, 980, 1001, 1048, 1069, 1085, 1090, 1120, 1127, 1144, 1164, 1168, 1169, 1182, 1202, 1225, 1231, 1234, 1237, 1260, 1276, 1287, 1308, 1314, 1323, 1336, 1344, 1360, 1385, 1391, 1395, 1408, 1428, 1432, 1439, 1456, 1469, 1475, 1491, 1499, 1504, 1516, 1547, 1583, 1609, 1669, 1691, 2976, 3026, 3062, 3072, 3075, 3086, 3094, 3117, 3133, 3145, 3196, 3226, 3254, 3413, 3522, 3675, 3744
Zero-point energy: 859 kJ/mol
Entropy at 298.15 K (vibrations below 60 cm^-1 counted as 60): 596.1 J/(mol K)
Rotational constants (GHz): 0.400, 0.137, 0.112

### O=[N+]([O-])[C@H]1C[C@H]2CC[C@@H]2N[C@@H]1/C(=C\c1cc2[nH]cnc2nn1)NO, C14H17N7O3

Frequencies (harmonic, cm-1): 17, 39, 42, 54, 75, 86, 111, 116, 172, 188, 200, 226, 239, 249, 269, 280, 298, 314, 332, 352, 355, 391, 416, 446, 460, 477, 489, 523, 540, 574, 617, 627, 645, 669, 690, 703, 723, 762, 784, 800, 807, 814, 835, 853, 865, 880, 897, 898, 912, 930, 940, 952, 967, 980, 989, 1017, 1033, 1057, 1086, 1104, 1119, 1126, 1146, 1157, 1168, 1175, 1179, 1206, 1220, 1222, 1236, 1240, 1260, 1270, 1297, 1310, 1315, 1316, 1327, 1346, 1358, 1366, 1389, 1404, 1404, 1408, 1414, 1432, 1450, 1472, 1490, 1503, 1506, 1511, 1523, 1546, 1583, 1597, 1673, 1707, 2994, 3025, 3037, 3042, 3068, 3069, 3093, 3133, 3142, 3154, 3194, 3202, 3253, 3455, 3500, 3674, 3820
Zero-point energy: 858 kJ/mol
Entropy at 298.15 K (vibrations below 60 cm^-1 counted as 60): 607.3 J/(mol K)
Rotational constants (GHz): 0.313, 0.183, 0.145

### C[C@H](c1ccc2ccncc2c1)[C@H]1CS[C@H](C#N)C[C@@H]1NN, C17H20N4S

Frequencies (harmonic, cm-1): 22, 29, 38, 63, 103, 113, 134, 141, 163, 183, 191, 202, 218, 236, 267, 306, 315, 322, 338, 360, 379, 396, 415, 478, 487, 496, 502, 505, 520, 534, 574, 610, 658, 665, 684, 707, 735, 768, 792, 795, 799, 810, 822, 855, 865, 890, 902, 910, 932, 953, 967, 969, 984, 987, 992, 1017, 1043, 1053, 1057, 1088, 1104, 1117, 1146, 1159, 1163, 1177, 1191, 1203, 1234, 1237, 1253, 1269, 1277, 1288, 1291, 1306, 1318, 1339, 1351, 1357, 1370, 1375, 1388, 1396, 1406, 1416, 1421, 1458, 1475, 1481, 1484, 1503, 1510, 1528, 1543, 1611, 1633, 1677, 1684, 2276, 3023, 3037, 3048, 3054, 3056, 3082, 3086, 3099, 3109, 3113, 3123, 3143, 3162, 3170, 3181, 3188, 3198, 3468, 3522, 3573
Zero-point energy: 916 kJ/mol
Entropy at 298.15 K (vibrations below 60 cm^-1 counted as 60): 598.3 J/(mol K)
Rotational constants (GHz): 0.608, 0.132, 0.124